Heats of reaction (calculated, gas phase, 298.15 K, ±2 kJ/mol)

reaction	heat of reaction (kJ/mol)	Gibbs energy of reaction (kJ/mol)
CC1CC(C=NO)C1 + C → C=NO + CC1CC(C)C1	30	25
CC1CC(C=NO)C1 + [H][H] → CC(C)CCC=NO	-137	-106
CC1CC(C=NO)C1 + [H][H] → CCCC(C)C=NO	-136	-105
CC1CC(C=NO)C1 + ClCl → CC1CC(Cl)(C=NO)C1 + Cl	-131	-127
CC1CC(C=O)C1 + ClCl → CC1CC(Cl)(C=O)C1 + Cl	-133	-130
CC1CC(C=O)C1 + C → C=O + CC1CC(C)C1	44	42
CC1CC(C=O)C1 + [H][H] → CCCC(C)C=O	-137	-106
CC1CC(C=O)C1 + O → CC1CC(C(O)O)C1	-31	18
CC1CC(CC(=O)O)NCC1N + CO → COC(=O)CC1CC(C)C(N)CN1 + O	-12	-6
CC1CC(CC(=O)O)NCC1N + C → CCC1CC(C)C(N)CN1 + O=CO	48	40
CC1CC(CC(=O)O)NCC1N + ClCl → CC1CC(CC(=O)O)NC(Cl)C1N + Cl	-147	-143
CC1CC(CC(=O)O)NCC1N + C → CC(=O)O + CC1CC(C)C(N)CN1	15	4